Geometry (calculated, gas phase, Å, at the energy minimum)

C/C(=C\[S@@](C)=O)CC(=O)O, C6H10O3S:

Rotational constants (GHz): 2.593, 0.496, 0.483

20
C/C(=C\[S@@](C)=O)CC(=O)O C6H10O3S
C -0.8913 -0.2723 1.5979
C 0.1498 -0.4527 0.5363
C -0.0914 -0.8946 -0.7012
S -1.6795 -1.4118 -1.2926
C -1.8756 -0.0601 -2.4618
O -1.4461 -2.6331 -2.0992
C 1.5544 -0.0900 0.9245
C 1.7387 1.3929 1.1360
O 0.9225 2.2478 0.9178
O 2.9744 1.6626 1.6003
H -0.5792 -0.7786 2.5128
H -1.8577 -0.6647 1.2945
H -0.9998 0.7872 1.8289
H 0.6977 -1.0295 -1.4345
H -1.0303 -0.0698 -3.1473
H -2.8006 -0.2434 -3.0030
H -1.9284 0.8801 -1.9159
H 1.8436 -0.5928 1.8500
H 2.2706 -0.3991 0.1627
H 3.0282 2.6221 1.6936

C/C(=C/[S@@](C)=O)CF, C5H9FOS:

Rotational constants (GHz): 2.908, 0.914, 0.846

17
C/C(=C/[S@@](C)=O)CF C5H9FOS
C -0.1527 -1.3366 1.9017
C -0.2359 -0.8060 0.5032
C 0.6877 0.0267 0.0126
S 0.7080 0.6668 -1.6427
C 0.6634 2.3955 -1.1579
O 2.0702 0.4160 -2.1685
C -1.4140 -1.2817 -0.2911
F -2.5847 -0.8665 0.3388
H 0.7217 -0.9535 2.4211
H -1.0465 -1.0610 2.4604
H -0.1037 -2.4264 1.8866
H 1.5619 0.3112 0.5907
H 0.7648 2.9776 -2.0706
H 1.5024 2.5924 -0.4930
H -0.2863 2.6093 -0.6713
H -1.4331 -2.3720 -0.3154
H -1.4232 -0.8919 -1.3045

C/C(=C\[S@@](C)=O)CF, C5H9FOS:

Rotational constants (GHz): 2.839, 1.012, 0.803

17
C/C(=C\[S@@](C)=O)CF C5H9FOS
C -1.2104 1.4035 0.5812
C -0.4506 0.1339 0.8238
C 0.6612 -0.2832 0.2143
S 1.6275 0.5715 -0.9993
C 1.5637 -0.7469 -2.2226
O 0.8766 1.7107 -1.5760
C -1.0646 -0.7201 1.8937
F -0.3665 -1.8923 2.1066
H -0.7332 2.0219 -0.1688
H -1.2976 1.9627 1.5148
H -2.2245 1.1700 0.2515
H 1.1226 -1.2168 0.5145
H 2.0163 -1.6480 -1.8139
H 0.5246 -0.9144 -2.4959
H 2.1336 -0.3954 -3.0788
H -2.0867 -0.9856 1.6174
H -1.0920 -0.1715 2.8374

C/C(=C\[S@@](C)=O)Cc1ccccc1, C11H14OS:

Rotational constants (GHz): 1.742, 0.311, 0.287

27
C/C(=C\[S@@](C)=O)Cc1ccccc1 C11H14OS
C -0.1207 -1.1828 -1.5401
C 0.1758 -1.0216 -0.0803
C -0.4725 -1.6546 0.9039
S -1.8717 -2.7110 0.6639
C -1.1565 -4.1468 1.4745
O -2.9334 -2.2146 1.5734
C 1.2790 -0.0506 0.2566
C 0.9031 1.3689 -0.1037
C -0.2249 1.9582 0.4693
C -0.5840 3.2599 0.1440
C 0.1793 3.9903 -0.7624
C 1.3017 3.4104 -1.3400
C 1.6588 2.1054 -1.0120
H 0.7327 -1.6437 -2.0413
H -0.9996 -1.7948 -1.7208
H -0.2700 -0.2032 -1.9956
H -0.2361 -1.4810 1.9495
H -0.8901 -3.8688 2.4928
H -0.2842 -4.4812 0.9161
H -1.9220 -4.9186 1.4856
H 1.5076 -0.1147 1.3213
H 2.1830 -0.3278 -0.2905
H -0.8279 1.3897 1.1662
H -1.4597 3.7037 0.5962
H -0.1011 5.0023 -1.0167
H 1.8994 3.9705 -2.0454
H 2.5339 1.6566 -1.4644

C/C(=C\[S@@](C)=O)N(C)C, C6H13NOS:

Rotational constants (GHz): 2.687, 0.714, 0.658

22
C/C(=C\[S@@](C)=O)N(C)C C6H13NOS
C -0.2884 -1.9147 -0.3356
C -0.0356 -0.5398 0.2141
C 0.8223 0.3314 -0.3732
S 1.9037 -0.1209 -1.6768
C 1.5585 1.2969 -2.7254
O 3.2993 0.0723 -1.2060
N -0.6997 -0.2285 1.3830
C -2.0267 -0.7721 1.6127
C -0.5057 1.0923 1.9407
H -1.2891 -1.9900 -0.7609
H -0.1987 -2.6582 0.4553
H 0.4253 -2.1476 -1.1184
H 1.0051 1.3216 0.0207
H 0.5182 1.2727 -3.0423
H 1.7760 2.2022 -2.1610
H 2.2232 1.2252 -3.5828
H -2.0638 -1.8251 1.3578
H -2.7943 -0.2443 1.0345
H -2.2655 -0.6733 2.6691
H -0.9123 1.8815 1.2968
H -1.0060 1.1383 2.9046
H 0.5544 1.2800 2.0931